**Calculated conformers (gas phase, atoms numbered as in the SMILES, hydrogens last, machine-learned potential, ±0.1 kcal/mol)**

**C=CCC[C@H](C#N)B(O)O**

| conformer | shape | ΔE (kcal/mol) |
| --- | --- | --- |
| 1 | C1-C2-C3-C4 114°; C2-C3-C4-C5 -62°; C3-C4-C5-C6 -59°; C4-C5-B8-O9 -55°; C5-B8-O9-H19 -180° | 0.00 |
| 2 | C1-C2-C3-C4 -116°; C2-C3-C4-C5 -176°; C3-C4-C5-C6 63°; C4-C5-B8-O9 -53°; C5-B8-O9-H19 -180° | 0.83 |
| 3 | C1-C2-C3-C4 -113°; C2-C3-C4-C5 64°; C3-C4-C5-C6 -165°; C4-C5-B8-O9 -64°; C5-B8-O9-H19 180° | 1.37 |
| 4 | C1-C2-C3-C4 112°; C2-C3-C4-C5 -63°; C3-C4-C5-C6 -58°; C4-C5-B8-O9 -59°; C5-B8-O9-H19 -1° | 3.29 |
| 5 | C1-C2-C3-C4 -118°; C2-C3-C4-C5 63°; C3-C4-C5-C6 -175°; C4-C5-B8-O9 31°; C5-B8-O9-H19 177° | 5.72 |

**COc1cccc(C(=O)NCC(=O)O)c1**

| conformer | shape | ΔE (kcal/mol) |
| --- | --- | --- |
| 1 | C1-O2-C3-C4 180°; C6-C7-C8-O9 -162°; C7-C8-N10-C11 178°; C8-N10-C11-C12 -173°; N10-C11-C12-O13 3° | 0.00 |
| 2 | C1-O2-C3-C4 -180°; C6-C7-C8-O9 -156°; C7-C8-N10-C11 -175°; C8-N10-C11-C12 -77°; N10-C11-C12-O13 -121°; hydrogen bond O14-H···O9 1.75 Å | 0.52 |
| 3 | C1-O2-C3-C4 180°; C6-C7-C8-O9 20°; C7-C8-N10-C11 177°; C8-N10-C11-C12 -174°; N10-C11-C12-O13 4° | 0.82 |
| 4 | C1-O2-C3-C4 0°; C6-C7-C8-O9 -160°; C7-C8-N10-C11 179°; C8-N10-C11-C12 -176°; N10-C11-C12-O13 3° | 0.90 |
| 5 | C1-O2-C3-C4 180°; C6-C7-C8-O9 -161°; C7-C8-N10-C11 171°; C8-N10-C11-C12 -82°; N10-C11-C12-O13 -8° | 1.01 |